Calculated effects of one substituent (isolated molecules, 298.15 K, ±2 kJ/mol):

Bond dissociation enthalpy:

substituent: molecule, product, bond dissociation enthalpy (kJ/mol)
- H: COP(=O)(CC(C)O)OC, [CH2]C(O)CP(=O)(OC)OC + [H], 431
- acetoxy: COP(=O)(CC(O)COC(C)=O)OC, COP(=O)(CC(O)[CH]OC(C)=O)OC + [H], 419
- methylthio: COP(=O)(CC(O)CSC)OC, COP(=O)(CC(O)[CH]SC)OC + [H], 388
- bromo: COP(=O)(CC(O)CBr)OC, COP(=O)(CC(O)[CH]Br)OC + [H], 420
- nitro: COP(=O)(CC(O)C[N+](=O)[O-])OC, COP(=O)(CC(O)[CH][N+](=O)[O-])OC + [H], 409
- cyano: COP(=O)(CC(O)CC#N)OC, COP(=O)(CC(O)[CH]C#N)OC + [H], 396
- chloro: COP(=O)(CC(O)CCl)OC, COP(=O)(CC(O)[CH]Cl)OC + [H], 415
- tert-butyl: COP(=O)(CC(O)CC(C)(C)C)OC, COP(=O)(CC(O)[CH]C(C)(C)C)OC + [H], 418

Esterification with methanol with CO:

substituent: molecule, product, reaction enthalpy (kJ/mol)
- dihydroxyboryl: CC#CN(B(O)O)C(=O)O, CC#CN(B(O)O)C(=O)OC + O, -21
- 4-chlorophenyl: CC#CN(C(=O)O)c1ccc(Cl)cc1, CC#CN(C(=O)OC)c1ccc(Cl)cc1 + O, -20
- H: CC#CNC(=O)O, CC#CNC(=O)OC + O, -19
- trifluoromethyl: CC#CN(C(=O)O)C(F)(F)F, CC#CN(C(=O)OC)C(F)(F)F + O, -22
- cyanomethyl: CC#CN(CC#N)C(=O)O, CC#CN(CC#N)C(=O)OC + O, -21
- 4-cyanophenyl: CC#CN(C(=O)O)c1ccc(C#N)cc1, CC#CN(C(=O)OC)c1ccc(C#N)cc1 + O, -21
- nitro: CC#CN(C(=O)O)[N+](=O)[O-], CC#CN(C(=O)OC)[N+](=O)[O-] + O, -8